**Calculated enthalpies of isomers (gas phase, 298.15 K, ±0.01 eV)**

**C9H16N4S**

isomer: enthalpy above the lowest of these (eV)
C[C@@H]1C[C@H](C)Nc2[nH]nnc2[C@]1(C)S: 0.000
C[C@@H]1C[C@@H](C)[C@](C)(S)c2nn[nH]c2N1: 0.001
C[C@@H]1C[C@@H](C)[C@@](C)(S)c2nn[nH]c2N1: 0.007
C[C@@H]1C[C@H](C)Nc2[nH]nnc2[C@@]1(C)S: 0.054

**C9H15NO3S**

C=C[C@@H](OC/C=C\NC(C)=O)[S@](C)=O: 0.000
C=C[C@@H](OC/C=C\NC(C)=O)[S@@](C)=O: 0.055
C=C[C@@H](OC/C=C/NC(C)=O)[S@](C)=O: 0.308
C=C[C@@H](OC/C=C/NC(C)=O)[S@@](C)=O: 0.367

**C8H15NO**

CN(C)[C@@H]1O[C@H]1C1CCC1: 0.000
CN(C)[C@@H]1O[C@@H]1C1CCC1: 0.065

**C14H25F3N2OS**

CN(CC(C)(C)C)[C@@]12CCS[C@]1(C(F)(F)F)NC[C@H](O)C2: 0.000
CN(CC(C)(C)C)[C@@]12CCS[C@]1(C(F)(F)F)NC[C@@H](O)C2: 0.209
CN(CC(C)(C)C)[C@@]12CCS[C@@]1(C(F)(F)F)NC[C@@H](O)C2: 0.592
CN(CC(C)(C)C)[C@@]12CCS[C@@]1(C(F)(F)F)NC[C@H](O)C2: 0.643